## Vibrations, computed (isolated molecules, harmonic)

### CS(=O)(=O)N1CCCCC1=O, C6H11NO3S

Frequencies (harmonic, cm-1): 53, 65, 124, 162, 193, 221, 275, 306, 327, 334, 396, 451, 472, 515, 540, 565, 631, 665, 788, 834, 844, 908, 940, 984, 993, 999, 1039, 1093, 1121, 1171, 1189, 1207, 1211, 1292, 1306, 1323, 1352, 1370, 1381, 1397, 1409, 1432, 1455, 1469, 1476, 1495, 1506, 1531, 1749, 3038, 3043, 3048, 3050, 3070, 3099, 3102, 3120, 3142, 3170, 3205
Zero-point energy: 470 kJ/mol
Entropy at 298.15 K (vibrations below 60 cm^-1 counted as 60): 428.2 J/(mol K)
Rotational constants (GHz): 1.755, 0.808, 0.646

### C[Si](C)(C)C1(C(=O)[C@H]2NC[C@H](NO)O2)CC1, C10H20N2O3Si

Frequencies (harmonic, cm-1): 15, 27, 48, 68, 91, 111, 123, 137, 151, 153, 161, 182, 194, 207, 216, 226, 249, 264, 306, 332, 336, 345, 360, 441, 506, 534, 622, 676, 682, 688, 693, 701, 706, 747, 759, 774, 806, 832, 863, 866, 868, 875, 877, 903, 935, 953, 984, 992, 1005, 1026, 1048, 1058, 1081, 1089, 1116, 1170, 1198, 1223, 1261, 1270, 1285, 1287, 1294, 1313, 1322, 1342, 1345, 1374, 1404, 1409, 1456, 1461, 1464, 1466, 1471, 1481, 1490, 1496, 1500, 1509, 1520, 1736, 3027, 3028, 3030, 3032, 3043, 3104, 3106, 3106, 3108, 3112, 3128, 3129, 3144, 3144, 3154, 3228, 3244, 3473, 3493, 3834
Zero-point energy: 791 kJ/mol
Entropy at 298.15 K (vibrations below 60 cm^-1 counted as 60): 592.7 J/(mol K)
Rotational constants (GHz): 0.915, 0.249, 0.233

### NCCOC(=O)CC(=O)O, C5H9NO4

Frequencies (harmonic, cm-1): 32, 81, 119, 146, 178, 220, 291, 346, 382, 384, 436, 550, 575, 600, 677, 784, 832, 858, 886, 921, 929, 976, 1002, 1056, 1087, 1119, 1190, 1239, 1273, 1290, 1304, 1332, 1345, 1401, 1417, 1446, 1458, 1501, 1514, 1653, 1795, 1822, 3022, 3086, 3097, 3098, 3152, 3159, 3277, 3496, 3585
Zero-point energy: 403 kJ/mol
Entropy at 298.15 K (vibrations below 60 cm^-1 counted as 60): 410.3 J/(mol K)
Rotational constants (GHz): 2.196, 0.946, 0.797